Bond dissociation enthalpies (computed, isolated molecules, 298.15 K, ±1.8 kJ/mol)

CC(C)CO[SiH2]C=O

{"bond": "C-C", "radicals_formed": "[CH3] + C[CH]CO[SiH2]C=O", "bond_dissociation_enthalpy_kj_per_mol": 376}
{"bond": "C-C", "radicals_formed": "C[CH]C + [CH2]O[SiH2]C=O", "bond_dissociation_enthalpy_kj_per_mol": 366}
{"bond": "C-O", "radicals_formed": "[CH2]C(C)C + [O][SiH2]C=O", "bond_dissociation_enthalpy_kj_per_mol": 385}
{"bond": "O-Si", "radicals_formed": "CC(C)C[O] + O=C[SiH2]", "bond_dissociation_enthalpy_kj_per_mol": 466}
{"bond": "C-Si", "radicals_formed": "CC(C)CO[SiH2] + [CH]=O", "bond_dissociation_enthalpy_kj_per_mol": 302}
{"bond": "C-H", "radicals_formed": "[CH2]C(C)CO[SiH2]C=O + [H]", "bond_dissociation_enthalpy_kj_per_mol": 426}
{"bond": "C-H", "radicals_formed": "C[C](C)CO[SiH2]C=O + [H]", "bond_dissociation_enthalpy_kj_per_mol": 409}
{"bond": "C-H", "radicals_formed": "CC(C)[CH]O[SiH2]C=O + [H]", "bond_dissociation_enthalpy_kj_per_mol": 405}
{"bond": "Si-H", "radicals_formed": "CC(C)CO[SiH]C=O + [H]", "bond_dissociation_enthalpy_kj_per_mol": 373}
{"bond": "C-H", "radicals_formed": "CC(C)CO[SiH2][C]=O + [H]", "bond_dissociation_enthalpy_kj_per_mol": 327}

CC(C)CO[SiH3]

{"bond": "C-C", "radicals_formed": "[CH3] + C[CH]CO[SiH3]", "bond_dissociation_enthalpy_kj_per_mol": 376}
{"bond": "C-C", "radicals_formed": "C[CH]C + [CH2]O[SiH3]", "bond_dissociation_enthalpy_kj_per_mol": 362}
{"bond": "C-O", "radicals_formed": "[CH2]C(C)C + [O][SiH3]", "bond_dissociation_enthalpy_kj_per_mol": 407}
{"bond": "O-Si", "radicals_formed": "CC(C)C[O] + [SiH3]", "bond_dissociation_enthalpy_kj_per_mol": 469}
{"bond": "C-H", "radicals_formed": "[CH2]C(C)CO[SiH3] + [H]", "bond_dissociation_enthalpy_kj_per_mol": 426}
{"bond": "C-H", "radicals_formed": "C[C](C)CO[SiH3] + [H]", "bond_dissociation_enthalpy_kj_per_mol": 410}
{"bond": "C-H", "radicals_formed": "CC(C)[CH]O[SiH3] + [H]", "bond_dissociation_enthalpy_kj_per_mol": 402}
{"bond": "Si-H", "radicals_formed": "CC(C)CO[SiH2] + [H]", "bond_dissociation_enthalpy_kj_per_mol": 388}